Bond strengths of O=CC=COCB(O)O, calculated (gas phase, 298.15 K, machine-learned potential, ±0.02 eV)

bond: radicals formed, bond dissociation enthalpy (eV)
- C-C: [CH]=O (formyl radical) + [CH]=COCB(O)O, 4.433
- C-O: [CH]=CC=O + [O]CB(O)O, 4.429
- C-O: [O]C=CC=O + [CH2]B(O)O, 2.769
- C-B: [CH2]OC=CC=O + O[B]O, 4.468
- B-O: O=CC=COC[B]O + [OH] (hydroxyl radical), 6.564
- C-H: O=[C]C=COCB(O)O + [H] (hydrogen atom), 3.887
- C-H: O=C[C]=COCB(O)O + [H] (hydrogen atom), 4.957
- C-H: O=CC=[C]OCB(O)O + [H] (hydrogen atom), 4.673
- C-H: O=CC=CO[CH]B(O)O + [H] (hydrogen atom), 3.981
- O-H: [O]B(O)COC=CC=O + [H] (hydrogen atom), 5.107